Calculated geometry (isolated molecules, Å, at the energy minimum):

27
C12H10FNO2S
C 0.008 -0.410 -0.610
H 1.168 4.565 0.261
N -2.255 -3.239 1.640
C -1.392 -2.382 2.247
H 0.017 -0.800 2.147
C -0.635 -1.451 1.584
C -0.177 -0.397 -1.977
H 0.794 2.190 -1.276
C -1.075 -1.270 -2.619
C -1.776 -2.159 -1.858
H 1.495 0.154 0.909
H -3.051 -3.835 -0.148
H 2.452 4.652 1.496
C -1.633 -2.232 -0.457
H -1.202 -1.257 -3.690
F -2.627 -3.007 -2.447
C 0.966 0.498 0.028
C -2.362 -3.155 0.335
O 3.075 1.868 1.424
H -1.330 -2.471 3.322
H 0.408 0.282 -2.582
S 2.536 2.646 0.347
C -0.729 -1.348 0.176
H 0.993 3.666 1.807
C 1.684 4.024 1.050
C 1.258 1.722 -0.418
O 3.388 3.144 -0.691

Structure: CS(=O)(=O)/C=C/c1ccc(F)c2cnccc12

39
C12H22O4S
C 0.377 -2.279 0.114
H 0.285 -3.133 2.077
H -2.279 1.313 -4.015
H 1.745 -2.177 1.813
S -1.443 0.164 -2.191
H 0.015 2.513 2.252
H 0.703 -0.399 2.768
C 1.048 -2.868 1.345
C 0.965 0.577 2.362
O -0.438 -1.157 0.481
H -1.379 2.403 -2.913
C 1.380 0.440 0.897
O -2.559 0.449 -1.332
H 1.138 -1.965 -0.606
H 2.483 1.560 -0.611
H -1.844 0.397 1.214
O -1.377 -1.099 -2.869
C -1.001 1.046 0.992
H -1.006 -2.895 -1.425
C 0.021 0.168 0.207
H -1.320 -3.580 0.176
H -0.494 1.301 -4.027
C -0.539 -3.301 -0.532
H 2.935 1.920 1.049
H 1.430 2.562 0.381
O -0.902 3.029 -0.384
H 2.044 -0.411 0.743
C -1.545 2.275 0.316
C 2.091 1.696 0.397
H -2.596 2.506 0.550
H 0.819 -0.227 -1.777
C 0.090 0.425 -1.298
H 0.024 -4.196 -0.795
C -1.381 1.438 -3.414
H -0.922 1.346 3.173
H 0.366 1.462 -1.474
C -0.279 1.464 2.304
H 1.592 -3.773 1.075
H 1.756 1.005 2.978

Structure: CC(C)O[C@]1(CS(C)(=O)=O)[C@@H](C)CC[C@H]1C=O